Vibrations, computed (isolated molecules, harmonic)

FC(F)(F)c1cncc2c1CCS2, C8H6F3NS

Harmonic vibrations (cm^-1): 43, 94, 142, 150, 177, 244, 310, 330, 338, 384, 477, 504, 511, 529, 602, 619, 634, 696, 727, 750, 804, 862, 890, 916, 970, 1000, 1007, 1099, 1148, 1163, 1173, 1196, 1205, 1232, 1261, 1276, 1310, 1344, 1366, 1453, 1473, 1490, 1493, 1618, 1623, 3044, 3070, 3119, 3145, 3182, 3207
Zero-point energy: 82.1 kcal/mol
Entropy at 298.15 K (vibrations below 60 cm^-1 counted as 60): 426.5 J/(mol K)
Rotational constants (GHz): 1.250, 0.548, 0.412

COC(=O)[C@@H]1C[C@@H]1/C=C\SC, C8H12O2S

Harmonic vibrations (cm^-1): 20, 40, 54, 98, 136, 146, 167, 173, 214, 237, 286, 338, 370, 418, 522, 582, 675, 723, 734, 758, 810, 833, 848, 887, 938, 959, 977, 992, 1000, 1055, 1080, 1108, 1134, 1155, 1186, 1210, 1219, 1241, 1266, 1335, 1359, 1419, 1431, 1477, 1480, 1492, 1494, 1497, 1509, 1660, 1783, 3049, 3066, 3139, 3148, 3149, 3152, 3160, 3172, 3180, 3193, 3210, 3249
Zero-point energy: 117.8 kcal/mol
Entropy at 298.15 K (vibrations below 60 cm^-1 counted as 60): 471.4 J/(mol K)
Rotational constants (GHz): 1.897, 0.414, 0.384